## Reaction enthalpies from bond strengths, computed (isolated molecules, 298.15 K, bond dissociation enthalpies in kJ/mol, machine-learned potential, ±3 kJ/mol)

C=CCOC(=O)c1cccc(OC(C)=O)c1 + hydrogen, [H][H] → C=CCOC(=O)c1cccc(O)c1 + acetaldehyde, CC=O
Broken: O-C in C=CCOC(=O)c1cccc(OC(C)=O)c1 322.3, H-H in hydrogen, [H][H] 435.4
Formed: O-H in C=CCOC(=O)c1cccc(O)c1 372.0, C-H in acetaldehyde, CC=O 372.9
ΔH = 757.7 - 744.9 = 12.8 kJ/mol

C=Cc1cccc(C(=O)OCC(C)C)c1 + hydrogen fluoride, F → CC(C)F + C=Cc1cccc(C(=O)OC)c1
Broken: C-C in C=Cc1cccc(C(=O)OCC(C)C)c1 369.7, F-H in hydrogen fluoride, F 570.3
Formed: C-F in CC(C)F 482.4, C-H in C=Cc1cccc(C(=O)OC)c1 414.9
ΔH = 940.0 - 897.3 = 42.7 kJ/mol